**Conformers, calculated (gas phase, atoms numbered as in the SMILES, hydrogens last, ±0.1 kcal/mol)**

**C(=C/[C@H]1C[C@H]1c1ccccc1)/Cc1ccccc1**

{"conformer": "1", "shape": "C1-C2-C3-C4 -153°; C4-C5-C6-C7 19°; C2-C1-C12-C13 135°; C1-C12-C13-C14 -51°", "energy_above_the_lowest_kcal_per_mol": 0.00}
{"conformer": "2", "shape": "C1-C2-C3-C4 158°; C4-C5-C6-C7 -35°; C2-C1-C12-C13 103°; C1-C12-C13-C14 -79°", "energy_above_the_lowest_kcal_per_mol": 0.62}
{"conformer": "3", "shape": "C1-C2-C3-C4 162°; C4-C5-C6-C7 -7°; C2-C1-C12-C13 91°; C1-C12-C13-C14 -22°", "energy_above_the_lowest_kcal_per_mol": 0.68}
{"conformer": "4", "shape": "C1-C2-C3-C4 156°; C4-C5-C6-C7 152°; C2-C1-C12-C13 67°; C1-C12-C13-C14 -144°", "energy_above_the_lowest_kcal_per_mol": 0.80}
{"conformer": "5", "shape": "C1-C2-C3-C4 -139°; C4-C5-C6-C7 -159°; C2-C1-C12-C13 -117°; C1-C12-C13-C14 -134°", "energy_above_the_lowest_kcal_per_mol": 1.68}

**C(=C/[C@H]1C[C@@H]1c1ccccc1)/Cc1ccccc1**

{"conformer": "1", "shape": "C1-C2-C3-C4 169°; C4-C5-C6-C7 -26°; C2-C1-C12-C13 95°; C1-C12-C13-C14 -77°", "energy_above_the_lowest_kcal_per_mol": 0.00}
{"conformer": "2", "shape": "C1-C2-C3-C4 -147°; C4-C5-C6-C7 152°; C2-C1-C12-C13 -65°; C1-C12-C13-C14 -45°", "energy_above_the_lowest_kcal_per_mol": 1.21}
{"conformer": "3", "shape": "C1-C2-C3-C4 -137°; C4-C5-C6-C7 -25°; C2-C1-C12-C13 -86°; C1-C12-C13-C14 -71°", "energy_above_the_lowest_kcal_per_mol": 1.53}
{"conformer": "4", "shape": "C1-C2-C3-C4 -137°; C4-C5-C6-C7 152°; C2-C1-C12-C13 -116°; C1-C12-C13-C14 -111°", "energy_above_the_lowest_kcal_per_mol": 2.03}
{"conformer": "5", "shape": "C1-C2-C3-C4 -145°; C4-C5-C6-C7 -33°; C2-C1-C12-C13 -115°; C1-C12-C13-C14 52°", "energy_above_the_lowest_kcal_per_mol": 2.06}

**C(=C\[C@H]1C[C@@H]1c1ccccc1)/Cc1ccccc1**

{"conformer": "1", "shape": "C1-C2-C3-C4 145°; C4-C5-C6-C7 -128°; C2-C1-C12-C13 -1°; C1-C12-C13-C14 -88°", "energy_above_the_lowest_kcal_per_mol": 0.00}
{"conformer": "2", "shape": "C1-C2-C3-C4 148°; C4-C5-C6-C7 38°; C2-C1-C12-C13 -118°; C1-C12-C13-C14 59°", "energy_above_the_lowest_kcal_per_mol": 0.07}
{"conformer": "3", "shape": "C1-C2-C3-C4 149°; C4-C5-C6-C7 55°; C2-C1-C12-C13 -117°; C1-C12-C13-C14 62°", "energy_above_the_lowest_kcal_per_mol": 0.19}
{"conformer": "4", "shape": "C1-C2-C3-C4 148°; C4-C5-C6-C7 -120°; C2-C1-C12-C13 -117°; C1-C12-C13-C14 -124°", "energy_above_the_lowest_kcal_per_mol": 0.21}
{"conformer": "5", "shape": "C1-C2-C3-C4 -38°; C4-C5-C6-C7 -131°; C2-C1-C12-C13 -120°; C1-C12-C13-C14 65°", "energy_above_the_lowest_kcal_per_mol": 1.82}

**C#C[C@H](NC(=O)c1ccccc1)S(C)(=O)=O**

{"conformer": "1", "shape": "C2-C3-N4-C5 140°; C3-N4-C5-O6 -2°; N4-C5-C7-C8 156°; C2-C3-S13-C14 -174°", "energy_above_the_lowest_kcal_per_mol": 0.00}
{"conformer": "2", "shape": "C2-C3-N4-C5 128°; C3-N4-C5-O6 -11°; N4-C5-C7-C8 -28°; C2-C3-S13-C14 -51°", "energy_above_the_lowest_kcal_per_mol": 1.36}
{"conformer": "3", "shape": "C2-C3-N4-C5 -59°; C3-N4-C5-O6 6°; N4-C5-C7-C8 159°; C2-C3-S13-C14 40°", "energy_above_the_lowest_kcal_per_mol": 2.37}
{"conformer": "4", "shape": "C2-C3-N4-C5 133°; C3-N4-C5-O6 3°; N4-C5-C7-C8 -22°; C2-C3-S13-C14 57°", "energy_above_the_lowest_kcal_per_mol": 3.19}
{"conformer": "5", "shape": "C2-C3-N4-C5 70°; C3-N4-C5-O6 -8°; N4-C5-C7-C8 -163°; C2-C3-S13-C14 47°; hydrogen bond N4-H···O16 2.20 Å", "energy_above_the_lowest_kcal_per_mol": 3.29}

**CC(=O)[C@H]1CC[C@H](Br)C[C@H]1N**

{"conformer": "1", "shape": "C1-C2-C4-C5 52°; C9-C10-N11-H24 -53°; C2 on C4 equatorial; Br8 on C7 equatorial; N11 on C10 axial; hydrogen bond N11-H···O3 2.24 Å", "energy_above_the_lowest_kcal_per_mol": 0.00}
{"conformer": "2", "shape": "C1-C2-C4-C5 60°; C9-C10-N11-H24 53°; C2 on C4 axial; Br8 on C7 axial; N11 on C10 equatorial; hydrogen bond N11-H···O3 2.27 Å", "energy_above_the_lowest_kcal_per_mol": 0.94}
{"conformer": "3", "shape": "C1-C2-C4-C5 145°; C9-C10-N11-H24 -71°; C2 on C4 equatorial; Br8 on C7 equatorial; N11 on C10 axial", "energy_above_the_lowest_kcal_per_mol": 1.21}
{"conformer": "4", "shape": "C1-C2-C4-C5 -15°; C9-C10-N11-H24 -49°; C2 on C4 equatorial; Br8 on C7 equatorial; N11 on C10 axial", "energy_above_the_lowest_kcal_per_mol": 2.14}
{"conformer": "5", "shape": "C1-C2-C4-C5 169°; C9-C10-N11-H24 -172°; C2 on C4 equatorial; Br8 on C7 equatorial; N11 on C10 axial", "energy_above_the_lowest_kcal_per_mol": 2.31}

**CC(=O)[C@H]1CC[C@H](Br)C[C@@H]1N**

{"conformer": "1", "shape": "C1-C2-C4-C5 82°; C9-C10-N11-H24 165°; C2 on C4 equatorial; Br8 on C7 equatorial; N11 on C10 equatorial", "energy_above_the_lowest_kcal_per_mol": 0.00}
{"conformer": "2", "shape": "C1-C2-C4-C5 125°; C9-C10-N11-H24 70°; C2 on C4 equatorial; Br8 on C7 equatorial; N11 on C10 equatorial", "energy_above_the_lowest_kcal_per_mol": 0.83}
{"conformer": "3", "shape": "C1-C2-C4-C5 -82°; C9-C10-N11-H24 56°; C2 on C4 equatorial; Br8 on C7 equatorial; N11 on C10 equatorial", "energy_above_the_lowest_kcal_per_mol": 1.38}
{"conformer": "4", "shape": "C1-C2-C4-C5 -42°; C9-C10-N11-H24 -177°; C2 on C4 equatorial; Br8 on C7 equatorial; N11 on C10 equatorial", "energy_above_the_lowest_kcal_per_mol": 2.34}
{"conformer": "5", "shape": "C1-C2-C4-C5 -80°; C9-C10-N11-H24 180°; C2 on C4 equatorial; Br8 on C7 equatorial; N11 on C10 equatorial", "energy_above_the_lowest_kcal_per_mol": 3.08}